# Electron affinities of radicals (calculated, gas phase, 298.15 K, ±2 kJ/mol)

| radical | anion | electron affinity (kJ/mol) |
| --- | --- | --- |
| CCOC(=O)[CH]C(C)C | CCOC(=O)[CH-]C(C)C | 153.7 |